**Computed heats of reaction (gas phase, 298.15 K, from a machine-learned potential, ±0.9 kcal/mol)**

reaction	type	heat of reaction (kcal/mol)
C=CC(OC(=O)CP(C)C)c1ccccc1 + Cl (hydrogen chloride) ⇌ CC(Cl)C(OC(=O)CP(C)C)c1ccccc1	addition of hydrogen chloride to the C=C bond	-17.1
C=CC(OC(=O)CP(C)C)c1ccccc1 + O (water) ⇌ CC(O)C(OC(=O)CP(C)C)c1ccccc1	addition of water to the C=C bond	-12.7
C=CC(OC(=O)CP(C)C)c1ccccc1 + ClCl (chlorine) ⇌ C=CC(OC(=O)CP(C)CCl)c1ccccc1 + Cl (hydrogen chloride)	chlorination of a saturated carbon	-25.3
C=CC(OC(=O)CP(C)C)c1ccccc1 + O[N+](=O)[O-] (nitric acid) ⇌ C=CC(OC(=O)CP(C)C)c1cccc([N+](=O)[O-])c1 + O (water)	nitration of the aromatic ring with nitric acid	-30.6
C=CC(OC(=O)CP(C)C)c1ccccc1 + O (water) ⇌ C=CC(O)c1ccccc1 + CP(C)CC(=O)O	hydrolysis of the C(=O)-O bond	5.0
C=CC(OC(=O)CP(C)C)c1ccccc1 + ClCl (chlorine) ⇌ C=CC(OC(=O)C(Cl)P(C)C)c1ccccc1 + Cl (hydrogen chloride)	chlorination of a saturated carbon	-23.1
C=CC(OC(=O)CP(C)C)c1ccccc1 + O (water) ⇌ CP(C)CC(=O)OC(CCO)c1ccccc1	addition of water to the C=C bond	-8.2
C=CC(OC(=O)CP(C)C)c1ccccc1 + C (methane) ⇌ C=CC(OC(C)=O)c1ccccc1 + CP(C)C	exchange of groups with methane	4.0